## Computed tautomeric equilibria (isolated molecules, 298.15 K, ±0.4 kcal/mol)

tautomer A: tautomer B | ΔH (A to B) (kcal/mol) | ΔG (A to B) (kcal/mol)
CC=C1N=NC(=NN)S1: C=Cc1nnc(NN)s1 | -6.6 | -6.4
C=Cc1n[nH]c(=NN)s1: C=Cc1nnc(NN)s1 | -2.2 | -1.2